Reaction enthalpies from bond strengths (calculated, gas phase, 298.15 K, bond dissociation enthalpies in kJ/mol, from a machine-learned potential, ±3 kJ/mol)

CP(C)C1CCC2(CCc3ccncc3)CCNCC12 + ClCl (chlorine) → Cl (hydrogen chloride) + CP(C)C1CCC2(CC(Cl)c3ccncc3)CCNCC12: ΔH -107 kJ/mol
  broken: H-C in CP(C)C1CCC2(CCc3ccncc3)CCNCC12 381, Cl-Cl in ClCl (chlorine) 242
  formed: H-Cl in Cl (hydrogen chloride) 431, C-Cl in CP(C)C1CCC2(CC(Cl)c3ccncc3)CCNCC12 299